## Ring cut from calcium oxide, Ca16O16, calculated

Root-mean-square spreads of the atoms along three axes (Å): as cut 4.6 × 4.1 × 1.0, relaxed 2.5 × 2.4 × 1.6

Energy released: 43.9 eV, ±2%


## Stool cut from gold, Au36

Root-mean-square spreads of the atoms along three axes (Å): as cut 4.2 × 3.9 × 2.6, relaxed 2.9 × 2.6 × 2.1

Energy released: 32.9 eV, error not measured